Reaction enthalpies from bond strengths (calculated, gas phase, 298.15 K, bond dissociation enthalpies in kJ/mol, ±2 kJ/mol)

N#CCCC(N)C(N)=O + BrBr (bromine) → NBr + N#CCCC(Br)C(N)=O; broken N-C in N#CCCC(N)C(N)=O 347, Br-Br in BrBr (bromine) 192; formed N-Br in NBr 218, C-Br in N#CCCC(Br)C(N)=O 266; ΔH 539 - 484 = 55 kJ/mol